Reaction energies, computed (isolated molecules, 298.15 K, ±2 kJ/mol)

{"reaction": "O=C1NCC1C1CO1 + water, O ⇌ O=C1NCC1C(O)CO", "type": "opening of the epoxide with water", "delta_h_kj_per_mol": -112, "delta_g_kj_per_mol": -63}
{"reaction": "O=C1NCC1C1CO1 + chlorine, ClCl ⇌ O=C1NC(Cl)C1C1CO1 + hydrogen chloride, Cl", "type": "chlorination of a saturated carbon", "delta_h_kj_per_mol": -130, "delta_g_kj_per_mol": -129}
{"reaction": "O=C1NCC1C1CO1 + chlorine, ClCl ⇌ O=C1NCC1(Cl)C1CO1 + hydrogen chloride, Cl", "type": "chlorination of a saturated carbon", "delta_h_kj_per_mol": -118, "delta_g_kj_per_mol": -116}
{"reaction": "O=C1NCC1CCl + methane, C ⇌ CC1CNC1=O + chloromethane, CCl", "type": "exchange of groups with methane", "delta_h_kj_per_mol": 16, "delta_g_kj_per_mol": 11}
{"reaction": "O=C1NCC1CCl + chlorine, ClCl ⇌ O=C1NCC1(Cl)CCl + hydrogen chloride, Cl", "type": "chlorination of a saturated carbon", "delta_h_kj_per_mol": -116, "delta_g_kj_per_mol": -112}
{"reaction": "O=C1NCC1CCl + chlorine, ClCl ⇌ O=C1NC(Cl)C1CCl + hydrogen chloride, Cl", "type": "chlorination of a saturated carbon", "delta_h_kj_per_mol": -128, "delta_g_kj_per_mol": -125}
{"reaction": "O=C1NCC1CCl + water, O ⇌ O=C1NCC1CO + hydrogen chloride, Cl", "type": "exchange of chlorine for hydroxyl", "delta_h_kj_per_mol": 19, "delta_g_kj_per_mol": 23}
{"reaction": "O=C1NCC1CCl ⇌ C=C1CNC1=O + hydrogen chloride, Cl", "type": "loss of hydrogen chloride", "delta_h_kj_per_mol": 70, "delta_g_kj_per_mol": 25}
{"reaction": "O=C1NCC1CO + chlorine, ClCl ⇌ O=C1NCC1C(O)Cl + hydrogen chloride, Cl", "type": "chlorination of a saturated carbon", "delta_h_kj_per_mol": -142, "delta_g_kj_per_mol": -137}
{"reaction": "O=C1NCC1CO ⇌ C=C1CNC1=O + water, O", "type": "loss of water", "delta_h_kj_per_mol": 51, "delta_g_kj_per_mol": 1}
{"reaction": "O=C1NCC1CO + chlorine, ClCl ⇌ O=C1NCC1(Cl)CO + hydrogen chloride, Cl", "type": "chlorination of a saturated carbon", "delta_h_kj_per_mol": -120, "delta_g_kj_per_mol": -118}
{"reaction": "O=C1NCC1CO ⇌ O=CC1CNC1=O + hydrogen, [H][H]", "type": "loss of hydrogen from the alcohol", "delta_h_kj_per_mol": 81, "delta_g_kj_per_mol": 43}
{"reaction": "O=C1NCC1CO + methane, C ⇌ CC1CNC1=O + methanol, CO", "type": "exchange of groups with methane", "delta_h_kj_per_mol": 28, "delta_g_kj_per_mol": 18}